## Bond strengths of OCNCO, calculated (gas phase, 298.15 K, ±1.7 kJ/mol)

bond	radicals formed	bond dissociation enthalpy (kJ/mol)
C-O	[OH] (hydroxyl radical) + [CH2]NCO	388.7
C-N	[CH2]O + [NH]CO	364.9
O-H	[O]CNCO + [H] (hydrogen atom)	443.2
C-H	O[CH]NCO + [H] (hydrogen atom)	399.6
N-H	OC[N]CO + [H] (hydrogen atom)	419.9